## Bond dissociation enthalpies (calculated, gas phase, 298.15 K, from a machine-learned potential, ±1.9 kJ/mol)

### C=NC(=O)CC(=O)O

bond	radicals formed	bond dissociation enthalpy (kJ/mol)
C-C	C=N[C]=O + [CH2]C(=O)O	271.7
C-N	C=[N] + O=[C]CC(=O)O	315.6
C-C	[CH2]C(=O)N=C + O=[C]O	359.6
C-H	C=NC(=O)[CH]C(=O)O + [H]	388.3
C-H	[CH]=NC(=O)CC(=O)O + [H]	418.5
C-O	C=NC(=O)C[C]=O + [OH]	458.2
O-H	C=NC(=O)CC([O])=O + [H]	464.7

### C=NC(=O)CC(F)F

bond	radicals formed	bond dissociation enthalpy (kJ/mol)
C-C	C=N[C]=O + [CH2]C(F)F	297.7
C-N	C=[N] + O=[C]CC(F)F	315.0
C-C	[CH2]C(=O)N=C + F[CH]F	373.1
C-H	C=NC(=O)[CH]C(F)F + [H]	405.8
C-H	[CH]=NC(=O)CC(F)F + [H]	414.2
C-H	C=NC(=O)C[C](F)F + [H]	430.0
C-F	C=NC(=O)C[CH]F + [F]	505.8

### C=NC(=O)CC1CCC1

bond	radicals formed	bond dissociation enthalpy (kJ/mol)
C-C	C=N[C]=O + [CH2]C1CCC1	292.2
C-N	C=[N] + O=[C]CC1CCC1	308.8
C-C	[CH2]C(=O)N=C + [CH]1CCC1	358.6
C-H	C=NC(=O)[CH]C1CCC1 + [H]	382.9
C-H	[CH]=NC(=O)CC1CCC1 + [H]	409.5
C-H	C=NC(=O)C[C]1CCC1 + [H]	411.9
C-H	C=NC(=O)CC1C[CH]C1 + [H]	418.6
C-H	C=NC(=O)CC1[CH]CC1 + [H]	420.1

### C=NC(=O)CC1CO1

bond	radicals formed	bond dissociation enthalpy (kJ/mol)
C-C	C=N[C]=O + [CH2]C1CO1	283.8
C-N	C=[N] + O=[C]CC1CO1	312.4
C-C	[CH2]C(=O)N=C + [CH]1CO1	379.7
C-H	C=NC(=O)[CH]C1CO1 + [H]	383.3
C-H	[CH]=NC(=O)CC1CO1 + [H]	414.5
C-H	C=NC(=O)C[C]1CO1 + [H]	429.2
C-H	C=NC(=O)CC1[CH]O1 + [H]	436.8

### C=NC(=O)CC=O

bond	radicals formed	bond dissociation enthalpy (kJ/mol)
C-C	C=N[C]=O + [CH2]C=O	259.6
C-N	C=[N] + O=[C]CC=O	313.3
C-C	[CH2]C(=O)N=C + [CH]=O	322.3
C-H	C=NC(=O)C[C]=O + [H]	375.7
C-H	C=NC(=O)[CH]C=O + [H]	380.0
C-H	[CH]=NC(=O)CC=O + [H]	415.9

### C=NC(=O)CCC

bond	radicals formed	bond dissociation enthalpy (kJ/mol)
C-C	C=N[C]=O + [CH2]CC	295.4
C-N	C=[N] + CCC[C]=O	308.9
C-C	[CH2]C(=O)N=C + [CH2]C	352.0
C-C	[CH2]CC(=O)N=C + [CH3]	374.8
C-H	C=NC(=O)[CH]CC + [H]	386.4
C-H	[CH]=NC(=O)CCC + [H]	409.4
C-H	C=NC(=O)C[CH]C + [H]	415.3
C-H	[CH2]CCC(=O)N=C + [H]	426.1